# Reaction thermochemistry (computed, isolated molecules, 298.15 K, ±0.6 kcal/mol)

reaction: type | heat of reaction (kcal/mol)
NC(=O)C1(Cl)CCNC1 + O = NC(=O)C1(O)CCNC1 + Cl: exchange of chlorine for hydroxyl | -0.8
NC(=O)C1(Cl)CCNC1 = NC(=O)C1=CNCC1 + Cl: loss of hydrogen chloride | 8.2